Relaxed molecules, calculated positions (Å). Atoms in no particular order

19
C7H8FNO2
C 0.150 0.160 0.055
C 0.102 3.667 -0.921
H 1.506 -2.492 1.405
C 0.667 2.449 -0.257
C -0.344 -1.991 0.372
O 1.693 2.385 0.356
C 1.220 -0.382 0.720
H -0.645 -4.017 0.855
O -0.169 1.390 -0.453
H -0.893 3.872 -0.531
H 0.010 3.489 -1.990
N -0.801 -0.795 -0.140
C 0.893 -1.756 0.912
C -1.150 -3.223 0.310
H -1.630 -0.665 -0.690
H 0.760 4.508 -0.738
H 2.105 0.136 1.027
F -1.323 -3.648 -1.011
H -2.153 -3.085 0.717

SMILES: CC(=O)Oc1ccc(CF)[nH]1


14
C6H6ClN
Cl -4.020 0.155 0.324
H -1.320 -0.081 2.818
C -1.787 -0.016 1.844
C 2.975 -0.019 -2.155
H 2.782 0.807 -2.837
C -0.901 0.003 0.701
C 1.183 -0.038 -0.179
N 0.372 -0.056 0.893
C 2.004 -0.028 -1.067
H -1.331 0.068 -0.296
H 2.915 -0.945 -2.727
H 3.990 0.080 -1.775
H -3.742 0.027 2.670
C -3.121 0.042 1.788

SMILES: CC#C/N=C/C=C\Cl


12
C4H5ClO2
C 0.100 -0.213 0.544
H 0.006 1.085 -2.632
Cl 2.054 1.144 -1.463
H 0.985 0.293 0.904
C -0.536 -1.132 1.284
C -0.417 0.103 -0.790
H 0.587 -1.053 2.807
H -0.043 2.166 -1.222
O -1.403 -0.418 -1.276
C 0.278 1.194 -1.588
O -0.198 -1.528 2.520
H -1.412 -1.641 0.912

SMILES: O=C(/C=C/O)CCl


26
C8H14NO2P
C -3.088 -1.454 -1.824
H -1.065 -1.557 0.241
O 0.567 0.458 -0.613
H -1.674 1.851 -0.613
H 0.957 1.892 2.216
H -2.561 -1.911 1.121
O -0.184 -0.294 -2.523
H -3.612 -1.042 -2.685
H 3.110 0.435 -0.700
H -3.669 -2.296 -1.446
N 0.248 1.238 0.515
C -0.440 0.356 -1.547
C -1.950 -1.113 0.700
C -1.760 0.988 -1.263
H -2.190 1.281 -2.219
C 2.566 0.713 1.360
H 4.304 0.601 2.558
H -1.641 -0.455 1.510
H 4.135 -0.413 0.470
C 3.297 0.978 2.455
H 2.902 1.576 3.265
C 3.114 -0.117 0.237
H 2.514 -1.009 0.076
P -2.991 -0.190 -0.499
C 1.217 1.291 1.352
H -2.106 -1.805 -2.142

SMILES: C=C(C)/C=N\OC(=O)CP(C)C